## Heats of reaction (computed, isolated molecules, 298.15 K, ±0.016 to 0.05 eV)

{"reaction": "O=[N+]([O-])C1CCN(S)C1 + 3 [H][H] (hydrogen) = NC1CCN(S)C1 + 2 O (water)", "type": "reduction of the nitro group with hydrogen", "heat_of_reaction_ev": -4.505}
{"reaction": "O=[N+]([O-])C1CCN(S)C1 + ClCl (chlorine) = O=[N+]([O-])C1(Cl)CCN(S)C1 + Cl (hydrogen chloride)", "type": "chlorination of a saturated carbon", "heat_of_reaction_ev": -1.068}
{"reaction": "CC#CC1=CC(=O)OC1=O + C (methane) = C#CC1=CC(=O)OC1=O + CC (ethane)", "type": "exchange of groups with methane", "heat_of_reaction_ev": 0.402}
{"reaction": "CC#CC1=CC(=O)OC1=O + BrBr (bromine) = CC#CC1(Br)C(=O)OC(=O)C1Br", "type": "addition of bromine to the C=C bond", "heat_of_reaction_ev": -0.490}
{"reaction": "C=COCC=CC + [H][H] (hydrogen) = CC=CCOCC", "type": "hydrogenation of the C=C bond", "heat_of_reaction_ev": -1.156}
{"reaction": "C=COCC=CC + ClCl (chlorine) = C=COCC=CCCl + Cl (hydrogen chloride)", "type": "chlorination of a saturated carbon", "heat_of_reaction_ev": -1.177}
{"reaction": "[C-]#[N+]C[SiH3] + ClCl (chlorine) = [C-]#[N+]C([SiH3])Cl + Cl (hydrogen chloride)", "type": "chlorination of a saturated carbon", "heat_of_reaction_ev": -1.023}
{"reaction": "[C-]#[N+]C[SiH3] = N#CC[SiH3]", "type": "rearrangement of the isocyanide to the nitrile", "heat_of_reaction_ev": -1.137}
{"reaction": "C#CC1CCC(C2CC2)CC1 + [H][H] (hydrogen) = C=CC1CCC(C2CC2)CC1", "type": "hydrogenation of the C#C bond to C=C", "heat_of_reaction_ev": -1.733}
{"reaction": "C#CC1CCC(C2CC2)CC1 + [H][H] (hydrogen) = C#CC1CCC(CCC)CC1", "type": "opening of the three-membered ring with hydrogen", "heat_of_reaction_ev": -1.528}
{"reaction": "CC(=O)NC(N)C(=O)OCC(F)(F)F + ClCl (chlorine) = CC(=O)NC(N)(Cl)C(=O)OCC(F)(F)F + Cl (hydrogen chloride)", "type": "chlorination of a saturated carbon", "heat_of_reaction_ev": -1.350}
{"reaction": "CC(=O)NC(N)C(=O)OCC(F)(F)F + C (methane) = CC (ethane) + NC(NC=O)C(=O)OCC(F)(F)F", "type": "exchange of groups with methane", "heat_of_reaction_ev": 0.454}
{"reaction": "CSc1cccc2ccc(C3CC3)cc12 + ClCl (chlorine) = CSc1cccc2ccc(C3CC3Cl)cc12 + Cl (hydrogen chloride)", "type": "chlorination of a saturated carbon", "heat_of_reaction_ev": -1.221}
{"reaction": "CSc1cccc2ccc(C3CC3)cc12 + O[N+](=O)[O-] (nitric acid) = CSc1cc([N+](=O)[O-])cc2ccc(C3CC3)cc12 + O (water)", "type": "nitration of the aromatic ring with nitric acid", "heat_of_reaction_ev": -1.329}
{"reaction": "CN(CCNc1cccnc1)c1nccnc1NO + C (methane) = CCN(C)c1nccnc1NO + CNc1cccnc1", "type": "exchange of groups with methane", "heat_of_reaction_ev": 0.187}
{"reaction": "CN(CCNc1cccnc1)c1nccnc1NO + O[N+](=O)[O-] (nitric acid) = CN(CCNc1cccnc1)c1ncc([N+](=O)[O-])nc1NO + O (water)", "type": "nitration of the aromatic ring with nitric acid", "heat_of_reaction_ev": -1.220}